Computed geometry (isolated molecules, Å, at the energy minimum):

29
C10H14NO2PS
H -2.1376 -2.4755 0.8754
H 2.0064 1.8476 0.7095
H 0.7055 2.6442 2.8293
H -0.8786 1.0448 -1.9521
P -0.3718 2.4623 0.6226
H -0.5556 1.3932 2.7992
H 1.2683 4.2646 0.9273
C 0.7054 -1.9590 -1.6942
C -0.1716 -0.9057 -1.4231
H 1.2224 -4.0099 -1.2632
H 1.5115 -1.8114 -2.4000
C -0.2885 2.3920 2.4559
C -1.3521 -2.3122 0.1548
H 0.1699 0.2999 -3.1652
N -0.6277 -4.6289 0.5318
H -1.0099 3.0937 2.8736
H -1.8714 -0.2770 -0.2787
H 0.9659 0.4202 0.6567
C -0.4696 -3.3357 -0.1436
H -0.3629 4.8863 0.5983
C 0.3623 4.1169 0.3368
C 0.5605 -3.1828 -1.0620
O 0.1552 -5.5204 0.2383
C 1.1102 1.4234 0.2509
O -1.5319 -4.7367 1.3472
H 0.6037 4.2206 -0.7200
S 1.4745 1.3159 -1.5147
C -1.1951 -1.0933 -0.4953
C 0.0026 0.4227 -2.0956

Structure: CP(C)CSCc1ccc([N+](=O)[O-])cc1

18
C4H9N3OS
S -1.0721 2.3632 -0.5858
O 1.3629 -1.1134 1.6618
H 0.5482 1.2010 -2.5763
H -0.6151 1.3896 1.8722
N -0.1602 0.7198 1.2752
H 1.2970 0.0736 3.4199
C 0.2252 0.1907 -2.3355
N -1.0309 -0.0466 -2.9891
H -1.3968 -0.9587 -2.7537
H -1.7008 0.6498 -2.6890
C -0.3054 0.9826 -0.0640
H 0.6528 -1.6452 3.5950
C 0.0353 -0.5938 1.7632
H 0.9650 -0.5173 -2.7023
N 0.2237 0.0502 -0.8763
H 0.8464 -0.6281 -0.4663
H -0.7209 -1.3238 1.4941
C 0.8458 -0.7938 2.9572

Structure: NCNC(=S)N[C@@H]1CO1

27
C11H12N2O2
C 0.2239 2.1364 0.1132
O 1.2049 1.8699 0.7768
H 1.1606 -4.0998 0.9167
C -0.7332 -2.4932 -0.2341
C -1.8073 1.4440 -1.2084
C 0.7529 4.3939 0.3347
C -0.4525 -0.2283 -0.1759
H -3.0576 -1.6589 -1.8509
N 0.5407 -0.8228 0.5444
H -3.5045 0.7268 -2.3046
C -1.2909 -1.2508 -0.6816
H 1.7604 4.2515 -0.0469
C -2.3996 -0.8974 -1.4549
H 3.0049 -2.7043 0.1627
C 0.3759 -2.1882 0.5075
H -1.1073 -3.4840 -0.4278
H -2.0162 2.4821 -1.4185
N 2.6854 -2.5807 1.1145
H 3.3107 -3.1047 1.7105
O -0.1255 3.3945 -0.1903
H 1.3133 -0.3314 0.9619
H 0.3457 5.3413 0.0010
C -2.6483 0.4441 -1.7093
C -0.6941 1.1269 -0.4356
H 0.7745 4.3456 1.4202
C 1.3151 -3.0715 1.2559
H 1.0680 -3.0411 2.3190

Structure: COC(=O)c1cccc2cc(CN)[nH]c12

26
C9H14O3
H 0.6841 -0.1621 -3.2725
C 1.4884 -0.9830 -0.7523
H -0.3524 2.0646 -2.7291
O 1.4456 0.7136 0.9193
C 2.1984 -0.0864 -1.7313
H -2.4811 1.2623 2.0633
C 0.2001 1.4725 -1.9965
H -2.3845 -0.5287 3.8294
C 1.2156 0.5949 -2.6935
H 2.7536 0.6720 -1.1808
H -0.2825 0.4043 2.8695
H -2.5182 -0.0352 0.7790
O 1.3133 -2.1672 -0.9341
O -0.6976 0.6180 -1.2876
C -0.8573 -0.2586 2.2394
H 2.8905 -0.7089 -2.2949
H -1.1401 1.1316 -0.6080
C -0.0436 -1.1269 1.3226
C -2.1830 0.2700 1.7608
H 1.7843 1.2054 -3.3958
H -0.6752 -1.6723 0.6212
H 0.5071 -1.8882 1.8844
H -2.4209 -1.7997 2.5264
H 0.7017 2.1517 -1.3026
C 0.9807 -0.3415 0.5456
C -2.1271 -0.8022 2.8180

Structure: O=C(CCCO)C(=O)CC1CC1

22
C6H12N2O2
O -1.7741 -1.3414 2.2987
C -0.9578 0.4736 -1.5483
N -1.1606 -1.8891 1.3944
C -1.3817 -0.0092 -0.1630
H 2.3720 0.9850 1.1111
H 0.0091 -1.6807 -0.2962
C 1.1544 1.3620 -0.6217
H 0.2119 0.3542 1.9638
H 2.3669 -0.2943 -0.0959
H 1.2133 -1.0842 1.8629
C 1.7324 0.4213 0.4287
H -1.4924 0.8287 0.5242
O -1.1175 -3.0956 1.2075
H 1.9753 1.9197 -1.0716
H 0.7091 0.9824 -2.5811
H -2.3665 -0.4685 -0.2487
N 0.4872 0.6000 -1.6748
H -1.2837 -0.2485 -2.2976
H -1.4874 1.4144 -1.7485
H 0.4871 2.1006 -0.1588
C 0.7008 -0.3276 1.2661
C -0.3977 -1.0029 0.4488

Structure: O=[N+]([O-])[C@@H]1CCCNCC1

28
C14H13N
C 1.2526 -2.0954 -2.2286
H 0.4736 0.5398 1.4430
C 0.1486 0.2705 0.4509
C 2.4742 -0.9509 1.6576
N -1.6719 1.8712 0.5180
C -0.6381 -0.5061 -2.1050
H -0.9516 -0.8085 -3.0957
C 0.8977 -0.7081 -0.2380
H 2.9251 -3.4203 -2.1805
C 2.7551 -2.2797 -0.3588
H -2.2174 0.8787 -1.9040
C -0.9611 0.8675 -0.1256
C 2.8242 -0.6345 2.7699
H -1.5661 1.2194 2.5393
H -1.9775 2.9260 2.2726
C -1.3699 2.0996 1.9148
H 0.9354 -2.3874 -3.2213
H -3.6674 1.1697 0.2743
H -3.1400 2.3959 -0.8921
C 0.5087 -1.1122 -1.5391
H 3.1419 -0.3666 3.7466
H -0.3243 2.3769 2.0346
C -1.3514 0.4443 -1.4304
H 3.6239 -2.7307 0.0990
C 2.3572 -2.6693 -1.6509
C -3.0586 2.0715 0.1427
H -3.4728 2.8619 0.7622
C 2.0501 -1.3231 0.3442

Structure: C#Cc1cccc2ccc(N(C)C)cc12